Tautomeric equilibria (computed, isolated molecules, 298.15 K, from a machine-learned potential, ±0.4 kcal/mol):

tautomer A	tautomer B	ΔH (A to B) (kcal/mol)	ΔG (A to B) (kcal/mol)
Oc1n[nH]nc1F	O=c1[nH][nH]nc1F	8.7	9.0
Oc1n[nH]nc1F	Oc1nn[nH]c1F	7.8	7.8
Oc1n[nH]nc1F	Oc1[nH]nnc1F	6.9	6.8
O=C(O)C(=O)CO	O=CC(O)=C(O)O	9.6	10.0
O=C(O)C(=O)CO	O=C(O)C(O)=CO	-0.3	0.2
O=C(O)C(=O)CO	O=CC(O)C(=O)O	-1.5	-0.8
O=C(O)C(=O)CO	O=CC(=O)C(O)O	19.0	18.4
CP(C)c1ncn[nH]1	CP(C)c1nc[nH]n1	1.9	1.8
CP(C)c1ncn[nH]1	CP(C)c1nnc[nH]1	5.7	5.6
CC(=O)NCCC(=O)O	CC(O)=NCCC(=O)O	15.8	16.8
CC(=O)NCCC(=O)O	CC(O)=NCC=C(O)O	35.8	36.6
CC(=O)NCCC(=O)O	C=C(O)NCC=C(O)O	48.4	49.6
CC(=O)NCCC(=O)O	CC(=O)NCC=C(O)O	19.2	20.3
[N-]=[N+]=NC(=O)CCCN	[N-]=[N+]=NC(O)=CCCN	14.2	15.0
O=C1CCCC1[N+](=O)[O-]	O=C1CCCC1=[N+]([O-])O	1.8	2.8
O=C1CCCC1[N+](=O)[O-]	O=[N+]([O-])C1CCC=C1O	6.5	6.9
O=C1CCCC1[N+](=O)[O-]	O=[N+]([O-])C1=C(O)CCC1	-0.4	0.5
O=C1CCCC1[N+](=O)[O-]	[O-][N+](O)=C1CCC=C1O	10.9	11.2
CC(C)C(=O)O	CC(C)=C(O)O	25.6	24.2
NC(=O)c1nc[nH]n1	N=C(O)c1nc[nH]n1	11.7	12.2
NC(=O)c1nc[nH]n1	NC(=O)c1nnc[nH]1	0.1	0.3
NC(=O)c1nc[nH]n1	NC(=O)C1N=CN=N1	30.8	30.8
NC(=O)c1nc[nH]n1	NC(O)=C1N=CN=N1	19.6	20.2
C=C(C)NC(N)=S	C=C(C)NC(=N)S	11.7	11.1
C=C(C)NC(N)=S	C=C(C)N=C(N)S	8.5	8.2
C=C(C)NC(N)=S	CC(C)=NC(=N)S	8.2	7.1
C=C(C)NC(N)=S	CC(C)=NC(N)=S	-2.1	-3.0
NC(S)C(=O)OCCO	N=C(S)C(O)OCCO	15.0	15.4
NC(S)C(=O)OCCO	NC(S)=C(O)OCCO	20.7	20.6
NC(S)C(=O)OCCO	NC(=S)C(O)OCCO	8.3	8.9
CCN=CCC(C)=O	C=C(O)CC=NCC	9.4	10.3
CCN=CCC(C)=O	C=C(O)C=CNCC	10.4	11.2
CCN=CCC(C)=O	CCNC=CC(C)=O	-7.6	-7.4
CCN=CCC(C)=O	CCN=CC=C(C)O	-3.7	-2.5
CC(=O)C(=O)C1CC1	C=C(O)C(O)C1C=C1	50.8	51.5
CC(=O)C(=O)C1CC1	CC(=O)C(O)=C1CC1	15.1	15.5
CC(=O)C(=O)C1CC1	CC(O)C(O)=C1C=C1	57.7	58.0
CC(=O)C(=O)C1CC1	CC(O)C(=O)C1C=C1	36.1	36.3